# Calculated acidities (gas phase, 298.15 K, from a machine-learned potential, ±0.03 eV)

## COCCC(N)O

{"ion_formed": "COCCC(N)[O-]", "atom": "O", "deprotonation_enthalpy_ev": 16.106}
{"ion_formed": "COCCC([NH-])O", "atom": "N", "deprotonation_enthalpy_ev": 16.614}

## COc1ccc(C(C)(N)O)cc1

{"ion_formed": "COc1ccc(C(C)(N)[O-])cc1", "atom": "O", "deprotonation_enthalpy_ev": 15.808}
{"ion_formed": "COc1ccc(C(C)([NH-])O)cc1", "atom": "N", "deprotonation_enthalpy_ev": 16.387}

## COc1ccc(C(N)(O)CC(N)=O)cc1

{"ion_formed": "COc1ccc(C(N)(O)CC([NH-])=O)cc1", "atom": "N", "deprotonation_enthalpy_ev": 15.031}
{"ion_formed": "COc1ccc(C(N)([O-])CC(N)=O)cc1", "atom": "O", "deprotonation_enthalpy_ev": 15.148}
{"ion_formed": "COc1ccc(C(N)(O)[CH-]C(N)=O)cc1", "atom": "C", "deprotonation_enthalpy_ev": 15.669}
{"ion_formed": "COc1ccc(C([NH-])(O)CC(N)=O)cc1", "atom": "N", "deprotonation_enthalpy_ev": 15.836}

## COc1ccc(C(N)(O)CCCl)cc1

{"ion_formed": "COc1ccc(C(N)([O-])CCCl)cc1", "atom": "O", "deprotonation_enthalpy_ev": 15.423}
{"ion_formed": "COc1ccc(C([NH-])(O)CCCl)cc1", "atom": "N", "deprotonation_enthalpy_ev": 16.084}

## COc1ccc(C(N)(O)CN(C)C)cc1

{"ion_formed": "COc1ccc(C(N)([O-])CN(C)C)cc1", "atom": "O", "deprotonation_enthalpy_ev": 15.770}
{"ion_formed": "COc1ccc(C([NH-])(O)CN(C)C)cc1", "atom": "N", "deprotonation_enthalpy_ev": 16.432}

## COc1ccc(CC(N)(O)C(F)F)cc1

{"ion_formed": "COc1ccc(CC(N)([O-])C(F)F)cc1", "atom": "O", "deprotonation_enthalpy_ev": 15.453}
{"ion_formed": "COc1ccc(CC([NH-])(O)C(F)F)cc1", "atom": "N", "deprotonation_enthalpy_ev": 16.066}

## COc1ccc(CC(N)(O)c2ccco2)cc1

{"ion_formed": "COc1ccc(CC(N)([O-])c2ccco2)cc1", "atom": "O", "deprotonation_enthalpy_ev": 15.605}
{"ion_formed": "COc1ccc(CC([NH-])(O)c2ccco2)cc1", "atom": "N", "deprotonation_enthalpy_ev": 16.264}